A molecule relaxed and distorted, calculated positions (Å). Atoms in the order of the SMILES, hydrogens last

C#C/C=C\N(C)CP(C)C

Relaxed:
C1: at (-2.980, 0.988, -0.377)
C2: at (-2.182, 0.528, -1.163)
C3: at (-1.303, 0.027, -2.157)
C4: at (-0.142, -0.666, -2.015)
N5: at (0.557, -1.057, -0.919)
C6: at (1.682, -1.954, -1.071)
C7: at (0.116, -0.836, 0.442)
P8: at (1.217, 0.379, 1.322)
C9: at (0.218, 0.530, 2.856)
C10: at (0.694, 1.904, 0.449)
H11: at (-3.681, 1.374, 0.320)
H12: at (-1.597, 0.219, -3.178)
H13: at (0.346, -0.952, -2.937)
H14: at (2.485, -1.654, -0.398)
H15: at (2.052, -1.914, -2.091)
H16: at (1.401, -2.985, -0.837)
H17: at (-0.911, -0.480, 0.443)
H18: at (0.144, -1.785, 0.990)
H19: at (0.298, -0.386, 3.441)
H20: at (-0.833, 0.724, 2.634)
H21: at (0.607, 1.348, 3.460)
H22: at (1.003, 1.839, -0.595)
H23: at (1.194, 2.763, 0.895)
H24: at (-0.386, 2.048, 0.483)

8.5 kcal/mol higher:
C1: at (-2.980, 0.988, -0.377)
C2: at (-2.182, 0.528, -1.163)
C3: at (-1.303, 0.027, -2.157)
C4: at (-0.142, -0.666, -2.015)
N5: at (0.557, -1.057, -0.919)
C6: at (1.682, -1.954, -1.071)
C7: at (0.116, -0.836, 0.442)
P8: at (1.217, 0.379, 1.322)
C9: at (0.218, 0.530, 2.856)
C10: at (0.694, 1.904, 0.449)
H11: at (-3.681, 1.374, 0.320)
H12: at (-1.597, 0.219, -3.178)
H13: at (0.346, -0.952, -2.937)
H14: at (2.485, -1.654, -0.398)
H15: at (2.052, -1.914, -2.091)
H16: at (1.401, -2.985, -0.837)
H17: at (-0.911, -0.480, 0.443)
H18: at (0.144, -1.785, 0.990)
H19: at (0.298, -0.386, 3.441)
H20: at (-0.833, 0.724, 2.634)
H21: at (0.607, 1.348, 3.460)
H22: at (1.003, 1.839, -0.595)
H23: at (1.194, 2.763, 0.895)
H24: at (-0.256, 2.031, 0.478)